## Calculated electron affinities of radicals (gas phase, 298.15 K, ±0.6 kcal/mol)

radical: anion, electron affinity (kcal/mol)
[CH2]C(=O)c1ccc(C(C)=O)cc1: [CH2-]C(=O)c1ccc(C(C)=O)cc1, 53.8
[C]#CC1CN(C)CCO1: [C-]#CC1CN(C)CCO1, 72.0
CC(C)[CH]C(=O)c1cccc(C(C)(C)C)c1: CC(C)[CH-]C(=O)c1cccc(C(C)(C)C)c1, 46.8
[NH]C(=O)C(NC(=O)c1ccccc1)C(F)(F)F: [NH-]C(=O)C(NC(=O)c1ccccc1)C(F)(F)F, 88.7
NC(=O)[C](NC(=O)c1ccccc1)C(F)(F)F: NC(=O)[C-](NC(=O)c1ccccc1)C(F)(F)F, 56.1
NC(=O)C([N]C(=O)c1ccccc1)C(F)(F)F: NC(=O)C([N-]C(=O)c1ccccc1)C(F)(F)F, 91.0
N[C](C(=O)O)c1ccc([N+](=O)[O-])cc1: N[C-](C(=O)O)c1ccc([N+](=O)[O-])cc1, 53.8
NC(C([O])=O)c1ccc([N+](=O)[O-])cc1: NC(C(=O)[O-])c1ccc([N+](=O)[O-])cc1, 97.7
O=C[C]1COCCCN1: O=C[C-]1COCCCN1, 31.3
O=CC1COCCC[N]1: O=CC1COCCC[N-]1, 35.2